Calculated tautomers (isolated molecules, 298.15 K, machine-learned potential, ±0.02 eV):

tautomer A	tautomer B	ΔH (A to B) (eV)	ΔG (A to B) (eV)
CC(=O)C1CC(CO)CCC1=O	CC(=O)C1CC(CO)CC=C1O	0.375	0.407
CC(=O)C1CC(CO)CCC1=O	CC(=O)C1=C(O)CCC(CO)C1	-0.157	-0.109
CC(=O)C1CC(CO)CCC1=O	CC(O)=C1CC(CO)CCC1=O	-0.074	-0.049
CC(=O)C1CC(CO)CCC1=O	C=C(O)C1=C(O)CCC(CO)C1	0.638	0.685